Deprotonation enthalpies, computed (isolated molecules, 298.15 K, ±0.5 kcal/mol):

**CC(=O)OC(=O)C[Si](C)(C)C**

ion formed	atom	deprotonation enthalpy (kcal/mol)
CC(=O)OC(=O)[CH-][Si](C)(C)C	C	345.1
[CH2-]C(=O)OC(=O)C[Si](C)(C)C	C	354.2

**NC(C=O)C(=O)NCCl**

ion formed	atom	deprotonation enthalpy (kcal/mol)
N[C-](C=O)C(=O)NCCl	C	331.7
NC(C=O)C(=O)[N-]CCl	N	341.3

**COCOC(=O)CN**

ion formed	atom	deprotonation enthalpy (kcal/mol)
COCOC(=O)[CH-]N	C	365.2
COCOC(=O)C[NH-]	N	384.3

**CC(C#N)CC=O**

ion formed	atom	deprotonation enthalpy (kcal/mol)
CC(C#N)[CH-]C=O	C	350.0
C[C-](C#N)CC=O	C	364.2

**NC(=O)C1CN(Cc2ccccc2)CCO1**

ion formed	atom	deprotonation enthalpy (kcal/mol)
[NH-]C(=O)C1CN(Cc2ccccc2)CCO1	N	358.3
NC(=O)[C-]1CN(Cc2ccccc2)CCO1	C	374.1

**C#CCC(=C)C=CC1CO1**

ion formed	atom	deprotonation enthalpy (kcal/mol)
[C-]#CCC(=C)C=CC1CO1	C	375.4